## Reaction thermochemistry (calculated, isolated molecules, 298.15 K, ±3 kJ/mol)

reaction	reaction enthalpy (kJ/mol)	ΔG (kJ/mol)
NC(=O)C(N)C(=O)OCc1ccccc1 + O[N+](=O)[O-] ⇌ NC(=O)C(N)C(=O)OCc1ccc([N+](=O)[O-])cc1 + O	-130	-122
NC(=O)C(N)C(=O)OCc1ccccc1 + ClCl ⇌ NC(=O)C(N)C(=O)OCc1ccc(Cl)cc1 + Cl	-124	-121
NC(=O)COC(=O)C(N)C(=O)O + C ⇌ CC(N)C(=O)OCC(N)=O + O=CO	42	31
NC(=O)COC(=O)C(N)C(=O)O + ClCl ⇌ NC(=O)COC(=O)C(N)(Cl)C(=O)O + Cl	-102	-101
NC(=O)COC(=O)C(N)C(F)(F)F + ClCl ⇌ NC(=O)COC(=O)C(N)(Cl)C(F)(F)F + Cl	-107	-102
NC(=O)COC(=O)C(N)C(F)(F)F + C ⇌ CC(F)(F)F + NCC(=O)OCC(N)=O	-6	-19
NC(=O)COC(=O)C(N)C1CC1 + ClCl ⇌ NC(=O)COC(=O)C(N)(Cl)C1CC1 + Cl	-130	-127
NC(=O)COC(=O)C(N)C1CC1 + O ⇌ NC(=O)CO + NC(C(=O)O)C1CC1	10	1
NC(=O)COC(=O)C(N)CO + C ⇌ CC(=O)OCC(N)=O + NCCO	32	13
NC(=O)COC(=O)C(N)CO + ClCl ⇌ NC(=O)COC(=O)C(N)C(O)Cl + Cl	-127	-126
NC(=O)COC(=O)C(N)Cl + C ⇌ CC(=O)OCC(N)=O + NCCl	9	-6
NC(=O)COC(=O)C(N)Cl + C ⇌ CCOC(=O)C(N)Cl + NC=O	30	18
NC(=O)COC(=O)C(N)c1ccccc1 + ClCl ⇌ NC(=O)C(Cl)OC(=O)C(N)c1ccccc1 + Cl	-104	-103
NC(=O)COC(=O)C(N)c1ccccc1 + C ⇌ Cc1ccccc1 + NCC(=O)OCC(N)=O	22	3
NC(Br)C(=O)OCC(F)(F)F + O ⇌ NC(Br)C(=O)O + OCC(F)(F)F	7	0
NC(Br)C(=O)OCC(F)(F)F + C ⇌ CC(F)(F)F + COC(=O)C(N)Br	-9	-17